**Reaction thermochemistry, computed (isolated molecules, 298.15 K, ±0.6 kcal/mol)**

| reaction | type | ΔH (kcal/mol) | Gibbs energy of reaction (kcal/mol) | log10 K |
| --- | --- | --- | --- | --- |
| NCOCC(=O)O + CO ⇌ COC(=O)COCN + O | esterification with methanol | -4.9 | -3.4 | 2.5 |
| NCOCC(=O)O ⇌ COCN + O=C=O | loss of carbon dioxide | -7.2 | -17.6 | 12.9 |
| NCOCC(=O)O + ClCl ⇌ NC(Cl)OCC(=O)O + Cl | chlorination of a saturated carbon | -34.2 | -33.3 | 24.4 |
| NCOCC(=O)O + C ⇌ CC(=O)O + COCN | exchange of groups with methane | 1.9 | -0.5 | 0.4 |
| NCOCC(=O)O + ClCl ⇌ NCOC(Cl)C(=O)O + Cl | chlorination of a saturated carbon | -28.9 | -27.6 | 20.3 |
| NCOCC(=O)O + C ⇌ CCOCN + O=CO | exchange of groups with methane | 6.4 | 4.5 | -3.3 |
| NCOCC(=O)O + CN ⇌ CNC(=O)COCN + O | condensation of the acid with methylamine | -9.5 | -9.2 | 6.8 |
| CC(C=O)=CCCl + Br ⇌ CC(C=O)C(Br)CCl | addition of hydrogen bromide to the C=C bond | -12.8 | -1.3 | 1.0 |
| CC(C=O)=CCCl + BrBr ⇌ CC(Br)(C=O)C(Br)CCl | addition of bromine to the C=C bond | -21.7 | -9.1 | 6.7 |
| CC(C=O)=CCCl + NO ⇌ CC(C=NO)=CCCl + O | oxime formation | -13.2 | -11.5 | 8.5 |
| CC(C=O)=CCCl + Cl ⇌ CC(C=O)C(Cl)CCl | addition of hydrogen chloride to the C=C bond | -10.7 | 0.8 | -0.6 |
| CC(C=O)=CCCl + Cl ⇌ CC(Cl)(C=O)CCCl | addition of hydrogen chloride to the C=C bond | -11.5 | -0.1 | 0.1 |
| CC(C=O)=CCCl + [H][H] ⇌ CC(C=O)CCCl | hydrogenation of the C=C bond | -26.1 | -16.7 | 12.2 |
| CC(C=O)=CCCl + [H][H] ⇌ CC(=CCCl)CO | hydrogenation of the C=O bond | -13.6 | -5.1 | 3.8 |
| CC(C=O)=CCCl + O ⇌ CC(C=O)=CCO + Cl | exchange of chlorine for hydroxyl | 5.8 | 6.3 | -4.6 |
| C=C(O)CCN + ClCl ⇌ C=C(O)CC(N)Cl + Cl | chlorination of a saturated carbon | -32.7 | -32.8 | 24.0 |
| C=C(O)CCN + [H][H] ⇌ CC(O)CCN | hydrogenation of the C=C bond | -25.1 | -16.6 | 12.2 |
| C=C(O)CCN + C ⇌ C=C(O)CC + CN | exchange of groups with methane | 7.6 | 5.0 | -3.7 |
| C=C(O)CCN + Br ⇌ NCCC(O)CBr | addition of hydrogen bromide to the C=C bond | -12.0 | -1.5 | 1.1 |
| C=C(O)CCN + Cl ⇌ CC(O)(Cl)CCN | addition of hydrogen chloride to the C=C bond | -18.3 | -7.3 | 5.3 |
| C=C(O)CCN + O ⇌ CC(O)(O)CCN | addition of water to the C=C bond | -17.7 | -6.2 | 4.6 |
| C=C(O)CCN + BrBr ⇌ NCCC(O)(Br)CBr | addition of bromine to the C=C bond | -29.6 | -18.1 | 13.3 |
| C=C(O)CCN + Cl ⇌ NCCC(O)CCl | addition of hydrogen chloride to the C=C bond | -9.8 | 0.6 | -0.4 |
| COc1ccc(N)s1 + O[N+](=O)[O-] ⇌ COc1sc(N)cc1[N+](=O)[O-] + O | nitration of the aromatic ring with nitric acid | -27.3 | -26.0 | 19.1 |
| COc1ccc(N)s1 + ClCl ⇌ Nc1ccc(OCCl)s1 + Cl | chlorination of a saturated carbon | -29.6 | -28.9 | 21.2 |
| COc1ccc(N)s1 + O[N+](=O)[O-] ⇌ COc1cc([N+](=O)[O-])c(N)s1 + O | nitration of the aromatic ring with nitric acid | -35.9 | -33.9 | 24.9 |
| COc1ccc(N)s1 + ClCl ⇌ COc1cc(Cl)c(N)s1 + Cl | chlorination of the aromatic ring | -29.5 | -29.1 | 21.3 |
| COc1ccc(N)s1 + ClCl ⇌ COc1sc(N)cc1Cl + Cl | chlorination of the aromatic ring | -26.7 | -26.8 | 19.7 |
| CC(=O)OC(C)(N)C#N + C ⇌ CC + CC(N)(C#N)OC=O | exchange of groups with methane | 11.5 | 11.3 | -8.3 |
| CC(=O)OC(C)(N)C#N + O ⇌ CC(=O)OC(C)(N)C(N)=O | addition of water to the C≡N bond | -24.7 | -12.8 | 9.4 |
| CC(=O)OC(C)(N)C#N + C ⇌ C#N + CC(=O)OC(C)(C)N | exchange of groups with methane | 1.2 | 0.9 | -0.7 |
| CC(=O)OC(C)(N)C#N + ClCl ⇌ CC(=O)OC(N)(C#N)CCl + Cl | chlorination of a saturated carbon | -25.6 | -25.0 | 18.3 |
| CC(=O)OC(C)(N)C#N + ClCl ⇌ CC(N)(C#N)OC(=O)CCl + Cl | chlorination of a saturated carbon | -22.5 | -21.6 | 15.8 |
| CC(=O)OC(C)(N)C#N + O ⇌ CC(=O)O + CC(N)(O)C#N | hydrolysis of the C(=O)-O bond | 1.5 | -0.4 | 0.3 |
| CN1CCOC(C=O)C1 + CO ⇌ COC(O)C1CN(C)CCO1 | addition of methanol to the carbonyl group | -13.6 | -0.2 | 0.2 |
| CN1CCOC(C=O)C1 + [H][H] ⇌ CN1CCOC(CO)C1 | hydrogenation of the C=O bond | -20.4 | -11.1 | 8.1 |
| CN1CCOC(C=O)C1 + ClCl ⇌ CN1CC(Cl)OC(C=O)C1 + Cl | chlorination of a saturated carbon | -31.9 | -31.2 | 22.9 |
| CN1CCOC(C=O)C1 + ClCl ⇌ CN1CCOC(C=O)C1Cl + Cl | chlorination of a saturated carbon | -33.8 | -33.0 | 24.2 |
| CN1CCOC(C=O)C1 + CN ⇌ CN=CC1CN(C)CCO1 + O | imine formation with methylamine | -5.8 | -4.3 | 3.2 |
| CN1CCOC(C=O)C1 + C ⇌ C=O + CC1CN(C)CCO1 | exchange of groups with methane | 7.5 | 6.7 | -4.9 |
| CN1CCOC(C=O)C1 + OO ⇌ CN1CCOC(C(=O)O)C1 + O | oxidation of the C(=O)-H group with hydrogen peroxide | -88.1 | -86.2 | 63.2 |
| CN1CCOC(C=O)C1 + NO ⇌ CN1CCOC(C=NO)C1 + O | oxime formation | -13.3 | -11.4 | 8.3 |
| CSCO[SiH3] + ClCl ⇌ CSC(Cl)O[SiH3] + Cl | chlorination of a saturated carbon | -31.1 | -30.2 | 22.1 |
| CSCO[SiH3] + ClCl ⇌ [SiH3]OCSCCl + Cl | chlorination of a saturated carbon | -27.6 | -26.9 | 19.7 |
| CSCO[SiH3] + OO ⇌ CS(=O)CO[SiH3] + O | oxidation of the sulfur atom with hydrogen peroxide | -53.0 | -50.3 | 36.9 |
| CC#CBC[N+](=O)[O-] + ClCl ⇌ CC#CBC(Cl)[N+](=O)[O-] + Cl | chlorination of a saturated carbon | -22.3 | -21.8 | 16.0 |
| CC#CBC[N+](=O)[O-] + ClCl ⇌ O=[N+]([O-])CBC#CCCl + Cl | chlorination of a saturated carbon | -22.1 | -21.5 | 15.7 |
| CC#CBC[N+](=O)[O-] + 3 [H][H] ⇌ CC#CBCN + 2 O | reduction of the nitro group with hydrogen | -100.5 | -97.2 | 71.2 |
| CC#CBC[N+](=O)[O-] + C ⇌ C#CBC[N+](=O)[O-] + CC | exchange of groups with methane | 9.8 | 9.9 | -7.3 |
| CC#CBC[N+](=O)[O-] + [H][H] ⇌ CC=CBC[N+](=O)[O-] | hydrogenation of the C#C bond to C=C | -33.9 | -24.5 | 18.0 |